Computed conformers (gas phase, atoms numbered as in the SMILES, hydrogens last, ±0.4 kJ/mol)

COC(=O)CC(=S)OCc1ccc(C#N)cc1

| conformer | shape | energy above the lowest (kJ/mol) |
| --- | --- | --- |
| 1 | C1-O2-C3-O4 0°; O2-C3-C5-C6 179°; C3-C5-C6-S7 -111°; C5-C6-O8-C9 -172°; C6-O8-C9-C10 159° | 0.0 |
| 2 | C1-O2-C3-O4 0°; O2-C3-C5-C6 -180°; C3-C5-C6-S7 103°; C5-C6-O8-C9 177°; C6-O8-C9-C10 83° | 4.4 |
| 3 | C1-O2-C3-O4 1°; O2-C3-C5-C6 47°; C3-C5-C6-S7 -125°; C5-C6-O8-C9 -179°; C6-O8-C9-C10 -179° | 6.4 |

N#Cc1ccnc(CN)n1

| conformer | shape | energy above the lowest (kJ/mol) |
| --- | --- | --- |
| 1 | N6-C7-C8-N9 178°; C7-C8-N9-H15 -59° | 0.0 |
| 2 | N6-C7-C8-N9 36°; C7-C8-N9-H15 66° | 0.9 |
| 3 | N6-C7-C8-N9 89°; C7-C8-N9-H15 59° | 2.0 |
| 4 | N6-C7-C8-N9 151°; C7-C8-N9-H15 52° | 2.7 |
| 5 | N6-C7-C8-N9 32°; C7-C8-N9-H15 -52° | 3.0 |

C=CCSSCc1ccc(F)cc1

| conformer | shape | energy above the lowest (kJ/mol) |
| --- | --- | --- |
| 1 | C1-C2-C3-S4 116°; C2-C3-S4-S5 -60°; C3-S4-S5-C6 -90°; S4-S5-C6-C7 61°; S5-C6-C7-C8 74° | 0.0 |
| 2 | C1-C2-C3-S4 111°; C2-C3-S4-S5 175°; C3-S4-S5-C6 91°; S4-S5-C6-C7 -56°; S5-C6-C7-C8 99° | 3.2 |
| 3 | C1-C2-C3-S4 107°; C2-C3-S4-S5 165°; C3-S4-S5-C6 -91°; S4-S5-C6-C7 59°; S5-C6-C7-C8 78° | 4.2 |
| 4 | C1-C2-C3-S4 -113°; C2-C3-S4-S5 67°; C3-S4-S5-C6 -93°; S4-S5-C6-C7 178°; S5-C6-C7-C8 91° | 5.4 |
| 5 | C1-C2-C3-S4 113°; C2-C3-S4-S5 -69°; C3-S4-S5-C6 93°; S4-S5-C6-C7 59°; S5-C6-C7-C8 74° | 5.9 |